Bonds broken and formed, computed (isolated molecules, 298.15 K, bond dissociation enthalpies in kcal/mol, ±0.6 kcal/mol)

CSC(=O)CC(=O)c1ccco1 + ammonia, N → methylamine, CN + O=C(S)CC(=O)c1ccco1; broken C-S in CSC(=O)CC(=O)c1ccco1 78.1, N-H in ammonia, N 107.2; formed C-N in methylamine, CN 84.2, S-H in O=C(S)CC(=O)c1ccco1 88.9; ΔH 185.3 - 173.1 = 12.2 kcal/mol